Calculated forces (±0.9 kJ/mol/Å), one bond to hydrogen stretched or pressed. Atoms in the order of the SMILES, hydrogens last

molecule                          bond     relaxed length (Å)  length (Å)  force on H, away from its neighbour (kJ/mol/Å)  energy above the relaxed shape (kJ/mol)
C=C[C@@](N)(O)CCC#N               C6–H16   1.091               1.418       -427.9                                          94.7
C=CCCCS(=O)(=O)C=C                C1–H11   1.082               0.996       372.3                                           14.8
C=CCOC(=O)CC(N)=O                 N9–H18   1.007               1.107       -318.1                                          17.8
C/C=C/C=C\C=C/CO                  C8–H20   1.089               1.197       -252.2                                          15.1
O=C1NC(=O)[C@@H](B(O)O)[C@@H]1CF  C11–H19  1.089               1.416       -432.5                                          95.9
C=CCCc1cccc(SC)c1                 C12–H26  1.082               0.952       642.8                                           36.6
CN(CCF)C(=O)CO                    O9–H19   0.969               0.852       824.3                                           41.8
CS(=O)(=O)[C@@H](Br)CO            C7–H13   1.094               0.963       596.5                                           34.2